Computed isomers of C14H32N2O3SSi (gas phase, 298.15 K, ±1.3 kJ/mol)

isomer                                                           enthalpy above the lowest of these (kJ/mol)
C[C@@H]1C[C@@](CO)(N(C)C)[C@H]([Si](C)(C)C)CC[C@H]1S(N)(=O)=O    0
C[C@@H]1C[C@@](CO)(N(C)C)[C@@H]([Si](C)(C)C)CC[C@@H]1S(N)(=O)=O  19
C[C@@H]1C[C@@](CO)(N(C)C)[C@@H]([Si](C)(C)C)CC[C@H]1S(N)(=O)=O   20
C[C@@H]1C[C@](CO)(N(C)C)[C@@H]([Si](C)(C)C)CC[C@@H]1S(N)(=O)=O   4